Bond strengths (calculated, isolated molecules, 298.15 K, ±0.02 eV)

COC(=O)C1CCN(C(C)C)CC1:

{"bond": "C-N", "radicals_formed": "COC(=O)C1CC[N]CC1 + isopropyl radical, C[CH]C", "bond_dissociation_enthalpy_ev": 3.426}
{"bond": "C-C", "radicals_formed": "C[CH]N1CCC(C(=O)OC)CC1 + methyl radical, [CH3]", "bond_dissociation_enthalpy_ev": 3.513}
{"bond": "C-O", "radicals_formed": "methyl radical, [CH3] + CC(C)N1CCC(C([O])=O)CC1", "bond_dissociation_enthalpy_ev": 3.773}
{"bond": "C-H", "radicals_formed": "COC(=O)[C]1CCN(C(C)C)CC1 + hydrogen atom, [H]", "bond_dissociation_enthalpy_ev": 3.944}
{"bond": "C-H", "radicals_formed": "COC(=O)C1C[CH]N(C(C)C)CC1 + hydrogen atom, [H]", "bond_dissociation_enthalpy_ev": 3.952}
{"bond": "C-H", "radicals_formed": "COC(=O)C1CCN([C](C)C)CC1 + hydrogen atom, [H]", "bond_dissociation_enthalpy_ev": 4.003}
{"bond": "C-C", "radicals_formed": "CO[C]=O + CC(C)N1CC[CH]CC1", "bond_dissociation_enthalpy_ev": 4.028}
{"bond": "C-H", "radicals_formed": "[CH2]OC(=O)C1CCN(C(C)C)CC1 + hydrogen atom, [H]", "bond_dissociation_enthalpy_ev": 4.302}
{"bond": "C-O", "radicals_formed": "methoxy radical, C[O] + CC(C)N1CCC([C]=O)CC1", "bond_dissociation_enthalpy_ev": 4.337}
{"bond": "C-H", "radicals_formed": "COC(=O)C1[CH]CN(C(C)C)CC1 + hydrogen atom, [H]", "bond_dissociation_enthalpy_ev": 4.392}
{"bond": "C-H", "radicals_formed": "[CH2]C(C)N1CCC(C(=O)OC)CC1 + hydrogen atom, [H]", "bond_dissociation_enthalpy_ev": 4.404}

COC(=O)C1CCN(C(F)(F)F)CC1:

{"bond": "C-O", "radicals_formed": "methyl radical, [CH3] + [O]C(=O)C1CCN(C(F)(F)F)CC1", "bond_dissociation_enthalpy_ev": 3.811}
{"bond": "C-H", "radicals_formed": "COC(=O)[C]1CCN(C(F)(F)F)CC1 + hydrogen atom, [H]", "bond_dissociation_enthalpy_ev": 3.968}
{"bond": "C-C", "radicals_formed": "CO[C]=O + FC(F)(F)N1CC[CH]CC1", "bond_dissociation_enthalpy_ev": 4.018}
{"bond": "C-H", "radicals_formed": "COC(=O)C1C[CH]N(C(F)(F)F)CC1 + hydrogen atom, [H]", "bond_dissociation_enthalpy_ev": 4.134}
{"bond": "C-N", "radicals_formed": "COC(=O)C1CC[N]CC1 + F[C](F)F", "bond_dissociation_enthalpy_ev": 4.233}
{"bond": "C-H", "radicals_formed": "[CH2]OC(=O)C1CCN(C(F)(F)F)CC1 + hydrogen atom, [H]", "bond_dissociation_enthalpy_ev": 4.315}
{"bond": "C-O", "radicals_formed": "methoxy radical, C[O] + O=[C]C1CCN(C(F)(F)F)CC1", "bond_dissociation_enthalpy_ev": 4.362}
{"bond": "C-H", "radicals_formed": "COC(=O)C1[CH]CN(C(F)(F)F)CC1 + hydrogen atom, [H]", "bond_dissociation_enthalpy_ev": 4.397}
{"bond": "C-F", "radicals_formed": "COC(=O)C1CCN([C](F)F)CC1 + fluorine atom, [F]", "bond_dissociation_enthalpy_ev": 5.427}

COC(=O)C1CCN(C(N)=O)CC1:

{"bond": "C-O", "radicals_formed": "methyl radical, [CH3] + NC(=O)N1CCC(C([O])=O)CC1", "bond_dissociation_enthalpy_ev": 3.765}
{"bond": "C-N", "radicals_formed": "COC(=O)C1CC[N]CC1 + N[C]=O", "bond_dissociation_enthalpy_ev": 3.875}
{"bond": "C-H", "radicals_formed": "COC(=O)[C]1CCN(C(N)=O)CC1 + hydrogen atom, [H]", "bond_dissociation_enthalpy_ev": 3.910}
{"bond": "C-C", "radicals_formed": "CO[C]=O + NC(=O)N1CC[CH]CC1", "bond_dissociation_enthalpy_ev": 3.987}
{"bond": "C-H", "radicals_formed": "COC(=O)C1C[CH]N(C(N)=O)CC1 + hydrogen atom, [H]", "bond_dissociation_enthalpy_ev": 3.999}
{"bond": "C-N", "radicals_formed": "COC(=O)C1CCN([C]=O)CC1 + amino radical, [NH2]", "bond_dissociation_enthalpy_ev": 4.083}
{"bond": "C-H", "radicals_formed": "[CH2]OC(=O)C1CCN(C(N)=O)CC1 + hydrogen atom, [H]", "bond_dissociation_enthalpy_ev": 4.303}
{"bond": "C-O", "radicals_formed": "methoxy radical, C[O] + NC(=O)N1CCC([C]=O)CC1", "bond_dissociation_enthalpy_ev": 4.328}
{"bond": "C-H", "radicals_formed": "COC(=O)C1[CH]CN(C(N)=O)CC1 + hydrogen atom, [H]", "bond_dissociation_enthalpy_ev": 4.372}
{"bond": "N-H", "radicals_formed": "COC(=O)C1CCN(C([NH])=O)CC1 + hydrogen atom, [H]", "bond_dissociation_enthalpy_ev": 4.606}